Tautomers, calculated (isolated molecules, 298.15 K, ±0.015 eV)

| tautomer A | tautomer B | ΔH (A to B) (eV) | ΔG (A to B) (eV) | B at equilibrium (%) |
| --- | --- | --- | --- | --- |
| N=C(O)C1OC1O | NC(=O)C1OC1O | -0.549 | -0.582 | >99 |
| NC(O)=C1OC1O | NC(=O)C1OC1O | -1.598 | -1.576 | >99 |
| OC(O)=C1OC1C(F)F | O=C(O)C1OC1C(F)F | -1.659 | -1.615 | >99 |
| OC(O)=CC1OC1Br | O=C(O)CC1OC1Br | -0.848 | -0.856 | >99 |